A relaxed molecule: calculated positions (Å); atoms in the order of the SMILES, hydrogens last

CC(=O)OOCC#N

13
CC(=O)OOCC#N
C -1.386 1.274 1.378
C -0.955 0.666 0.077
O -1.651 0.199 -0.771
O 0.418 0.727 0.003
O 0.876 0.311 -1.297
C 1.011 -1.096 -1.268
C 2.018 -1.541 -0.294
N 2.797 -1.910 0.476
H -1.747 2.280 1.174
H -0.565 1.327 2.085
H -2.206 0.687 1.781
H 1.335 -1.348 -2.276
H 0.056 -1.578 -1.067

Double bond: C2=O3
Triple bond: C7#N8